Calculated positions (nm), a relaxed molecule. Atoms in the order of the SMILES, hydrogens last

# O=C(O)C[C@@H]1CCC=C[C@@H]1c1ccccc1

atom x y z
O1 0.3266 0.0375 0.0195
C2 0.2539 0.0664 0.1112
O3 0.2905 0.0495 0.2400
C4 0.1165 0.1259 0.1003
C5 0.0602 0.1282 -0.0410
C6 -0.0695 0.2083 -0.0442
C7 -0.1174 0.2294 -0.1872
C8 -0.1101 0.1026 -0.2671
C9 -0.0412 -0.0048 -0.2281
C10 0.0395 -0.0129 -0.1014
C11 -0.0201 -0.1127 -0.0040
C12 0.0636 -0.1999 0.0660
C13 0.0122 -0.2897 0.1588
C14 -0.1247 -0.2941 0.1830
C15 -0.2094 -0.2089 0.1129
C16 -0.1575 -0.1195 0.0198
H17 0.3801 0.0137 0.2381
H18 0.1239 0.2279 0.1389
H19 0.0508 0.0723 0.1688
H20 0.1329 0.1784 -0.1056
H21 -0.1459 0.1553 0.0133
H22 -0.0547 0.3048 0.0050
H23 -0.0565 0.3062 -0.2359
H24 -0.2198 0.2673 -0.1877
H25 -0.1633 0.0997 -0.3614
H26 -0.0421 -0.0938 -0.2900
H27 0.1386 -0.0507 -0.1276
H28 0.1701 -0.1976 0.0467
H29 0.0788 -0.3565 0.2115
H30 -0.1651 -0.3641 0.2547
H31 -0.3161 -0.2128 0.1297
H32 -0.2245 -0.0559 -0.0366